**Conformers (calculated, isolated molecules, atoms numbered as in the SMILES, hydrogens last, machine-learned potential, ±0.004 eV)**

**C=C[C@@H](N/C=C\[S@](C)=O)c1ccc(N)cc1**

conformer: shape, ΔE (eV)
1: C1-C2-C3-N4 -8°; C2-C3-N4-C5 -75°; C3-N4-C5-C6 161°; C5-C6-S7-C8 84°; C2-C3-C10-C11 -50°; hydrogen bond N4-H···O9 1.95 Å, 0.000
2: C1-C2-C3-N4 -6°; C2-C3-N4-C5 174°; C3-N4-C5-C6 161°; C5-C6-S7-C8 87°; C2-C3-C10-C11 117°; hydrogen bond N4-H···O9 1.91 Å, 0.025
3: C1-C2-C3-N4 118°; C2-C3-N4-C5 177°; C3-N4-C5-C6 161°; C5-C6-S7-C8 86°; C2-C3-C10-C11 103°; hydrogen bond N4-H···O9 1.94 Å, 0.034
4: C1-C2-C3-N4 -125°; C2-C3-N4-C5 46°; C3-N4-C5-C6 163°; C5-C6-S7-C8 85°; C2-C3-C10-C11 73°; hydrogen bond N4-H···O9 1.93 Å, 0.049
5: C1-C2-C3-N4 -125°; C2-C3-N4-C5 -166°; C3-N4-C5-C6 -153°; C5-C6-S7-C8 136°; C2-C3-C10-C11 -93°; hydrogen bond N4-H···O9 2.01 Å, 0.054

**C=C[C@@H](N/C=C/[S@](C)=O)c1cccs1**

1: C1-C2-C3-N4 117°; C2-C3-N4-C5 -166°; C3-N4-C5-C6 -13°; C5-C6-S7-C8 114°; C2-C3-C10-C11 91°, 0.000
2: C1-C2-C3-N4 117°; C2-C3-N4-C5 -165°; C3-N4-C5-C6 -14°; C5-C6-S7-C8 115°; C2-C3-C10-C11 -96°, 0.021
3: C1-C2-C3-N4 128°; C2-C3-N4-C5 -79°; C3-N4-C5-C6 13°; C5-C6-S7-C8 -130°; C2-C3-C10-C11 -63°, 0.091
4: C1-C2-C3-N4 117°; C2-C3-N4-C5 -177°; C3-N4-C5-C6 156°; C5-C6-S7-C8 119°; C2-C3-C10-C11 101°, 0.104
5: C1-C2-C3-N4 120°; C2-C3-N4-C5 -176°; C3-N4-C5-C6 154°; C5-C6-S7-C8 119°; C2-C3-C10-C11 -89°, 0.130

**C=C[C@@H](N/C=C\[S@](C)=O)c1cccs1**

1: C1-C2-C3-N4 118°; C2-C3-N4-C5 178°; C3-N4-C5-C6 158°; C5-C6-S7-C8 88°; C2-C3-C10-C11 107°; hydrogen bond N4-H···O9 1.92 Å, 0.000
2: C1-C2-C3-N4 -117°; C2-C3-N4-C5 53°; C3-N4-C5-C6 160°; C5-C6-S7-C8 86°; C2-C3-C10-C11 -123°; hydrogen bond N4-H···O9 1.93 Å, 0.017
3: C1-C2-C3-N4 5°; C2-C3-N4-C5 -159°; C3-N4-C5-C6 -159°; C5-C6-S7-C8 84°; C2-C3-C10-C11 127°; hydrogen bond N4-H···O9 1.92 Å, 0.031
4: C1-C2-C3-N4 120°; C2-C3-N4-C5 -179°; C3-N4-C5-C6 158°; C5-C6-S7-C8 91°; C2-C3-C10-C11 -81°; hydrogen bond N4-H···O9 1.92 Å, 0.033

**C=C[C@@H](N/C=C/S)C(F)F**

1: C1-C2-C3-N4 15°; C2-C3-N4-C5 -163°; C3-N4-C5-C6 12°; C5-C6-S7-H18 -107°; C2-C3-C8-F9 61°, 0.000
2: C1-C2-C3-N4 121°; C2-C3-N4-C5 -72°; C3-N4-C5-C6 -14°; C5-C6-S7-H18 109°; C2-C3-C8-F9 56°, 0.008
3: C1-C2-C3-N4 13°; C2-C3-N4-C5 -166°; C3-N4-C5-C6 -136°; C5-C6-S7-H18 2°; C2-C3-C8-F9 58°, 0.108
4: C1-C2-C3-N4 138°; C2-C3-N4-C5 -79°; C3-N4-C5-C6 13°; C5-C6-S7-H18 9°; C2-C3-C8-F9 -179°, 0.114
5: C1-C2-C3-N4 128°; C2-C3-N4-C5 -167°; C3-N4-C5-C6 15°; C5-C6-S7-H18 -11°; C2-C3-C8-F9 -53°, 0.143

**C=C[C@@H](N/C=C\S)C(F)F**

1: C1-C2-C3-N4 130°; C2-C3-N4-C5 -57°; C3-N4-C5-C6 -150°; C5-C6-S7-H18 119°; C2-C3-C8-F9 -177°, 0.000
2: C1-C2-C3-N4 -16°; C2-C3-N4-C5 -68°; C3-N4-C5-C6 -152°; C5-C6-S7-H18 -78°; C2-C3-C8-F9 179°, 0.013
3: C1-C2-C3-N4 -15°; C2-C3-N4-C5 -70°; C3-N4-C5-C6 -153°; C5-C6-S7-H18 120°; C2-C3-C8-F9 61°, 0.013
4: C1-C2-C3-N4 122°; C2-C3-N4-C5 -69°; C3-N4-C5-C6 154°; C5-C6-S7-H18 81°; C2-C3-C8-F9 173°, 0.032
5: C1-C2-C3-N4 16°; C2-C3-N4-C5 66°; C3-N4-C5-C6 160°; C5-C6-S7-H18 89°; C2-C3-C8-F9 63°, 0.044

**C=C[C@@H](N/C=C/S)C1CC1**

1: C1-C2-C3-N4 132°; C2-C3-N4-C5 -78°; C3-N4-C5-C6 13°; C5-C6-S7-H18 -111°; C2-C3-C8-C9 156°, 0.000
2: C1-C2-C3-N4 -11°; C2-C3-N4-C5 -83°; C3-N4-C5-C6 14°; C5-C6-S7-H18 107°; C2-C3-C8-C9 18°, 0.024
3: C1-C2-C3-N4 117°; C2-C3-N4-C5 177°; C3-N4-C5-C6 149°; C5-C6-S7-H18 -107°; C2-C3-C8-C9 146°, 0.063
4: C1-C2-C3-N4 10°; C2-C3-N4-C5 74°; C3-N4-C5-C6 -20°; C5-C6-S7-H18 111°; C2-C3-C8-C9 151°, 0.104
5: C1-C2-C3-N4 -133°; C2-C3-N4-C5 65°; C3-N4-C5-C6 138°; C5-C6-S7-H18 -4°; C2-C3-C8-C9 155°, 0.156